Calculated enthalpies of isomers of C11H16O2 (gas phase, 298.15 K, ±0.2 kcal/mol)

isomer,enthalpy above the lowest of these (kcal/mol)
CC(C)(C)[C@H]1C=C[C@H](C(=O)O)C=C1,0.2
CC(C)(C)[C@H]1C=C[C@@H](C(=O)O)C=C1,0.0